Proton affinities, computed (gas phase, 298.15 K, from a machine-learned potential, ±0.02 eV):

**N#CC=Cc1ccc(C(F)(F)F)cc1**

ion formed                    atom  proton affinity (eV)
[NH+]#CC=Cc1ccc(C(F)(F)F)cc1  N     8.387

**N#CC=Cc1ccncc1**

ion formed          atom  proton affinity (eV)
N#CC=Cc1cc[nH+]cc1  N     9.542
[NH+]#CC=Cc1ccncc1  N     8.312

**N#CCC=CC(F)(F)F**

ion formed           atom  proton affinity (eV)
[NH+]#CCC=CC(F)(F)F  N     7.933

**N#CCC=Cc1ccc(C#N)cc1**

ion formed                atom  proton affinity (eV)
N#CCC=Cc1ccc(C#[NH+])cc1  N     8.473
N#Cc1ccc(C=CCC#[NH+])cc1  N     8.088

**N#CCC=Cc1ccco1**

ion formed          atom  proton affinity (eV)
[NH+]#CCC=Cc1ccco1  N     8.310

**N#Cc1ccc(C=CB(O)O)cc1**

ion formed                  atom  proton affinity (eV)
[NH+]#Cc1ccc(C=CB(O)O)cc1   N     8.533
N#Cc1ccc(C=CB(O)[OH2+])cc1  O     7.902

**N#Cc1ccc(C=CCl)cc1**

ion formed              atom  proton affinity (eV)
[NH+]#Cc1ccc(C=CCl)cc1  N     8.471

**N#Cc1ccc(C=CN)cc1**

ion formed              atom  proton affinity (eV)
[NH+]#Cc1ccc(C=CN)cc1   N     8.934
N#Cc1ccc(C=C[NH3+])cc1  N     8.798

**NC(=O)C=CC1CC1**

ion formed          atom  proton affinity (eV)
NC(=[OH+])C=CC1CC1  O     9.305

**NC(=O)C=CCC(=O)O**

ion formed            atom  proton affinity (eV)
NC(=[OH+])C=CCC(=O)O  O     9.116